Conformers (computed, isolated molecules, atoms numbered as in the SMILES, hydrogens last, machine-learned potential, ±0.4 kJ/mol):

COC(=O)/C=C/NC(C)=O:

conformer	shape	relative energy (kJ/mol)
1	C1-O2-C3-O4 0°; O2-C3-C5-C6 180°; C5-C6-N7-C8 -180°; C6-N7-C8-C9 0°	0.00
2	C1-O2-C3-O4 0°; O2-C3-C5-C6 180°; C5-C6-N7-C8 -180°; C6-N7-C8-C9 -178°	0.16
3	C1-O2-C3-O4 0°; O2-C3-C5-C6 0°; C5-C6-N7-C8 180°; C6-N7-C8-C9 178°	0.95
4	C1-O2-C3-O4 0°; O2-C3-C5-C6 179°; C5-C6-N7-C8 0°; C6-N7-C8-C9 -178°	3.71
5	C1-O2-C3-O4 0°; O2-C3-C5-C6 0°; C5-C6-N7-C8 180°; C6-N7-C8-C9 0°	4.17

COC(=O)/C=C/OC(F)(F)F:

conformer	shape	relative energy (kJ/mol)
1	C1-O2-C3-O4 0°; O2-C3-C5-C6 -179°; C5-C6-O7-C8 180°; C6-O7-C8-F9 -60°	0.00
2	C1-O2-C3-O4 0°; O2-C3-C5-C6 0°; C5-C6-O7-C8 -180°; C6-O7-C8-F9 -180°	2.38
3	C1-O2-C3-O4 0°; O2-C3-C5-C6 -180°; C5-C6-O7-C8 0°; C6-O7-C8-F9 61°	4.02
4	C1-O2-C3-O4 0°; O2-C3-C5-C6 0°; C5-C6-O7-C8 0°; C6-O7-C8-F9 180°	7.28

COC(=O)/C=C\OC(F)(F)F:

conformer	shape	relative energy (kJ/mol)
1	C1-O2-C3-O4 0°; O2-C3-C5-C6 179°; C5-C6-O7-C8 179°; C6-O7-C8-F9 180°	0.00
2	C1-O2-C3-O4 0°; O2-C3-C5-C6 -2°; C5-C6-O7-C8 180°; C6-O7-C8-F9 60°	0.95

COC(=O)/C=C/P(=O)(OC)OC:

conformer	shape	relative energy (kJ/mol)
1	C1-O2-C3-O4 0°; O2-C3-C5-C6 178°; C5-C6-P7-O8 4°; C6-P7-O9-C10 88°; C6-P7-O11-C12 -176°	0.00
2	C1-O2-C3-O4 0°; O2-C3-C5-C6 1°; C5-C6-P7-O8 7°; C6-P7-O9-C10 89°; C6-P7-O11-C12 -174°	3.00
3	C1-O2-C3-O4 0°; O2-C3-C5-C6 180°; C5-C6-P7-O8 0°; C6-P7-O9-C10 -81°; C6-P7-O11-C12 82°	3.38
4	C1-O2-C3-O4 0°; O2-C3-C5-C6 0°; C5-C6-P7-O8 0°; C6-P7-O9-C10 82°; C6-P7-O11-C12 -81°	6.48
5	C1-O2-C3-O4 0°; O2-C3-C5-C6 -180°; C5-C6-P7-O8 -1°; C6-P7-O9-C10 -80°; C6-P7-O11-C12 -65°	8.68

COC(=O)/C=C/S:

conformer	shape	relative energy (kJ/mol)
1	C1-O2-C3-O4 0°; O2-C3-C5-C6 180°; C5-C6-S7-H13 0°	0.00
2	C1-O2-C3-O4 0°; O2-C3-C5-C6 -180°; C5-C6-S7-H13 180°	0.94
3	C1-O2-C3-O4 0°; O2-C3-C5-C6 0°; C5-C6-S7-H13 0°	2.58
4	C1-O2-C3-O4 0°; O2-C3-C5-C6 0°; C5-C6-S7-H13 179°	4.31

COC(=O)/C=C\S:

conformer	shape	relative energy (kJ/mol)
1	C1-O2-C3-O4 0°; O2-C3-C5-C6 -180°; C5-C6-S7-H13 0°	0.00
2	C1-O2-C3-O4 0°; O2-C3-C5-C6 180°; C5-C6-S7-H13 180°	6.65
3	C1-O2-C3-O4 0°; O2-C3-C5-C6 0°; C5-C6-S7-H13 180°	13.41
4	C1-O2-C3-O4 0°; O2-C3-C5-C6 0°; C5-C6-S7-H13 0°	13.92